Computed isomers of C10H9FO2 (gas phase, 298.15 K, from a machine-learned potential, ±0.2 kcal/mol)

isomer,enthalpy above the lowest of these (kcal/mol)
O=C(O)C/C=C/c1ccc(F)cc1,0.0
O=C(O)C/C=C\c1ccc(F)cc1,1.3